**Bond dissociation enthalpy by substituent, computed (gas phase, 298.15 K, ±2 kJ/mol)**

substituent: molecule; product; bond dissociation enthalpy (kJ/mol)
carboxymethyl: O=C(O)CC(=O)CCC(=O)OC(F)(F)F; [CH2]CC(=O)CC(=O)O + O=[C]OC(F)(F)F; 402
cyano: N#CC(=O)CCC(=O)OC(F)(F)F; [CH2]CC(=O)C#N + O=[C]OC(F)(F)F; 392
acetamido: CC(=O)NC(=O)CCC(=O)OC(F)(F)F; [CH2]CC(=O)NC(C)=O + O=[C]OC(F)(F)F; 398
H: O=CCCC(=O)OC(F)(F)F; [CH2]CC=O + O=[C]OC(F)(F)F; 396
trimethylsilyl: C[Si](C)(C)C(=O)CCC(=O)OC(F)(F)F; [CH2]CC(=O)[Si](C)(C)C + O=[C]OC(F)(F)F; 401

amino: NCOC(=O)NCO; NCO[C]=O + [NH]CO; 425
methoxy: COCOC(=O)NCO; COCO[C]=O + [NH]CO; 424
benzyl: O=C(NCO)OCCc1ccccc1; O=[C]OCCc1ccccc1 + [NH]CO; 434
hydroxy: O=C(NCO)OCO; O=[C]OCO + [NH]CO; 437
carbamoyl: NC(=O)COC(=O)NCO; NC(=O)CO[C]=O + [NH]CO; 433